## Computed conformers (isolated molecules, atoms numbered as in the SMILES, hydrogens last, ±0.1 kcal/mol)

### O=C(/C=C(/O)Br)COC(F)(F)F

conformer: shape | energy above the lowest (kcal/mol)
- 1: O1-C2-C3-C4 1°; C3-C4-O5-H14 -180°; O1-C2-C7-O8 -176°; C2-C7-O8-C9 -176°; C7-O8-C9-F10 -179° | 0.00
- 2: O1-C2-C3-C4 3°; C3-C4-O5-H14 -179°; O1-C2-C7-O8 -164°; C2-C7-O8-C9 92°; C7-O8-C9-F10 66° | 0.15
- 3: O1-C2-C3-C4 -1°; C3-C4-O5-H14 -180°; O1-C2-C7-O8 -1°; C2-C7-O8-C9 -96°; C7-O8-C9-F10 -68° | 1.60
- 4: O1-C2-C3-C4 -2°; C3-C4-O5-H14 180°; O1-C2-C7-O8 -3°; C2-C7-O8-C9 171°; C7-O8-C9-F10 57° | 1.67

### O=C(/C=C(\O)Br)Cc1ccco1

- 1: O1-C2-C3-C4 0°; C3-C4-O5-H14 0°; O1-C2-C7-C8 153°; C2-C7-C8-C9 109°; hydrogen bond O5-H···O1 1.58 Å | 0.00
- 2: O1-C2-C3-C4 0°; C3-C4-O5-H14 0°; O1-C2-C7-C8 -140°; C2-C7-C8-C9 92°; hydrogen bond O5-H···O1 1.59 Å | 0.22
- 3: O1-C2-C3-C4 -1°; C3-C4-O5-H14 0°; O1-C2-C7-C8 -131°; C2-C7-C8-C9 90°; hydrogen bond O5-H···O1 1.59 Å | 0.24
- 4: O1-C2-C3-C4 1°; C3-C4-O5-H14 0°; O1-C2-C7-C8 120°; C2-C7-C8-C9 -97°; hydrogen bond O5-H···O1 1.59 Å | 0.31

### O=C(/C=C(/O)C(=O)O)CC1CC1

- 1: O1-C2-C3-C4 -1°; C3-C4-O5-H14 180°; C3-C4-C6-O7 -180°; C4-C6-O8-H15 0°; O1-C2-C9-C10 9°; hydrogen bond O5-H···O7 1.85 Å; hydrogen bond O8-H···O1 1.52 Å | 0.00
- 2: O1-C2-C3-C4 0°; C3-C4-O5-H14 -180°; C3-C4-C6-O7 -180°; C4-C6-O8-H15 0°; O1-C2-C9-C10 103°; hydrogen bond O5-H···O7 1.85 Å; hydrogen bond O8-H···O1 1.51 Å | 0.01
- 3: O1-C2-C3-C4 1°; C3-C4-O5-H14 -180°; C3-C4-C6-O7 180°; C4-C6-O8-H15 0°; O1-C2-C9-C10 87°; hydrogen bond O5-H···O7 1.85 Å; hydrogen bond O8-H···O1 1.51 Å | 1.40

### O=C(/C=C(\O)C(=O)O)CC1CC1

- 1: O1-C2-C3-C4 -1°; C3-C4-O5-H14 0°; C3-C4-C6-O7 1°; C4-C6-O8-H15 0°; O1-C2-C9-C10 109°; hydrogen bond O5-H···O1 1.64 Å | 0.00
- 2: O1-C2-C3-C4 0°; C3-C4-O5-H14 0°; C3-C4-C6-O7 0°; C4-C6-O8-H15 0°; O1-C2-C9-C10 -10°; hydrogen bond O5-H···O1 1.65 Å | 0.05
- 3: O1-C2-C3-C4 1°; C3-C4-O5-H14 0°; C3-C4-C6-O7 1°; C4-C6-O8-H15 0°; O1-C2-C9-C10 131°; hydrogen bond O5-H···O1 1.64 Å | 0.14
- 4: O1-C2-C3-C4 0°; C3-C4-O5-H14 0°; C3-C4-C6-O7 0°; C4-C6-O8-H15 -180°; O1-C2-C9-C10 -10°; hydrogen bond O5-H···O1 1.68 Å | 0.93
- 5: O1-C2-C3-C4 0°; C3-C4-O5-H14 0°; C3-C4-C6-O7 0°; C4-C6-O8-H15 -180°; O1-C2-C9-C10 106°; hydrogen bond O5-H···O1 1.68 Å | 1.01